## Geometry and vibrations, calculated (gas phase, Å, at the energy minimum)

### CC(=O)C[C@H]1CC[C@H]1C(=O)O, C8H12O3

23
CC(=O)C[C@H]1CC[C@H]1C(=O)O C8H12O3
C -1.6375 2.8556 0.2893
C -1.0532 1.6424 -0.3856
O -1.6776 1.0043 -1.2071
C 0.3456 1.2507 0.0289
C 0.8425 -0.0071 -0.6473
C 2.0774 -0.7262 -0.0626
C 1.4184 -2.0731 -0.4260
C 0.0481 -1.3363 -0.5503
C -0.7625 -1.5188 0.6922
O -0.5916 -0.9610 1.7504
O -1.7192 -2.4539 0.5280
H -2.6269 3.0604 -0.1069
H -0.9888 3.7185 0.1389
H -1.6974 2.6796 1.3636
H 0.3505 1.1370 1.1140
H 1.0122 2.0887 -0.1979
H 0.9917 0.1854 -1.7101
H 2.1272 -0.5922 1.0167
H 3.0473 -0.5046 -0.5019
H 1.7371 -2.4400 -1.3989
H 1.4827 -2.8801 0.3000
H -0.5628 -1.5928 -1.4088
H -2.1631 -2.5365 1.3816

Vibrational wavenumbers, cm⁻¹: 7, 35, 37, 100, 112, 154, 214, 246, 294, 324, 399, 449, 493, 572, 614, 649, 678, 772, 787, 816, 839, 848, 915, 950, 957, 986, 1006, 1047, 1095, 1117, 1155, 1179, 1194, 1211, 1232, 1248, 1266, 1280, 1296, 1314, 1356, 1394, 1415, 1439, 1451, 1475, 1486, 1487, 1504, 1767, 1795, 3031, 3045, 3066, 3070, 3077, 3092, 3116, 3124, 3138, 3146, 3163, 3767
Zero-point energy: 120.5 kcal/mol
Entropy at 298.15 K (vibrations below 60 cm^-1 counted as 60): 446.8 J/(mol K)
Rotational constants (GHz): 1.545, 0.889, 0.707

### CC(=O)C[C@H]1CC[C@@H]1C(=O)O, C8H12O3

23
CC(=O)C[C@H]1CC[C@@H]1C(=O)O C8H12O3
C 1.4701 -2.0358 2.2274
C 0.7421 -0.9041 1.5592
O 0.0023 -0.1735 2.1920
C 0.9830 -0.7111 0.0813
C 0.3646 0.5511 -0.4763
C 0.4130 0.6720 -2.0199
C -1.1200 0.4673 -2.0885
C -1.1929 0.5238 -0.5520
C -1.8480 1.7604 0.0195
O -2.4830 2.5506 -0.6250
O -1.6589 1.9280 1.3367
H 2.5205 -1.7599 2.3324
H 1.0495 -2.2223 3.2102
H 1.4318 -2.9364 1.6163
H 0.5854 -1.5948 -0.4312
H 2.0630 -0.7335 -0.0939
H 0.7598 1.4161 0.0563
H 0.7326 1.6535 -2.3604
H 1.0166 -0.0842 -2.5195
H -1.6818 1.2582 -2.5764
H -1.4181 -0.4935 -2.5005
H -1.6397 -0.3450 -0.0657
H -1.0919 1.2131 1.6781

Vibrational wavenumbers, cm⁻¹: 49, 57, 92, 108, 120, 167, 196, 244, 296, 334, 422, 476, 479, 595, 607, 714, 738, 767, 789, 820, 831, 871, 931, 951, 980, 994, 1010, 1067, 1089, 1115, 1157, 1197, 1200, 1211, 1223, 1254, 1273, 1281, 1291, 1344, 1362, 1396, 1414, 1420, 1450, 1473, 1482, 1486, 1502, 1755, 1829, 3012, 3046, 3053, 3061, 3068, 3077, 3087, 3118, 3126, 3152, 3167, 3579
Zero-point energy: 120.7 kcal/mol
Entropy at 298.15 K (vibrations below 60 cm^-1 counted as 60): 441.2 J/(mol K)
Rotational constants (GHz): 1.764, 0.794, 0.588

### Br/C(=C\C1CC1)C1CC1, C8H11Br

20
Br/C(=C\C1CC1)C1CC1 C8H11Br
Br 1.1325 2.5341 -0.0583
C 0.8765 0.6501 0.0948
C -0.1783 0.0619 -0.4708
C -1.2655 0.6947 -1.2253
C -1.8599 -0.0541 -2.3953
C -2.6482 0.0926 -1.1328
C 1.9387 -0.0127 0.8760
C 1.8684 0.0176 2.3793
C 1.6460 -1.2724 1.6409
H -0.2339 -1.0171 -0.3586
H -1.2125 1.7683 -1.3187
H -2.1546 0.5279 -3.2542
H -1.4444 -1.0247 -2.6214
H -3.4852 0.7732 -1.1265
H -2.7639 -0.7793 -0.5060
H 2.9306 0.0782 0.4528
H 1.0020 0.4962 2.8106
H 2.7899 0.1466 2.9249
H 0.6397 -1.6604 1.6120
H 2.4222 -2.0209 1.6765

Vibrational wavenumbers, cm⁻¹: 52, 67, 107, 117, 169, 231, 306, 350, 432, 480, 550, 612, 781, 787, 829, 836, 851, 868, 897, 921, 940, 979, 1023, 1052, 1055, 1077, 1082, 1131, 1135, 1152, 1201, 1206, 1208, 1224, 1228, 1288, 1392, 1417, 1471, 1475, 1512, 1514, 1715, 3138, 3146, 3149, 3150, 3154, 3159, 3200, 3233, 3237, 3247, 3250
Zero-point energy: 105.5 kcal/mol
Entropy at 298.15 K (vibrations below 60 cm^-1 counted as 60): 415.8 J/(mol K)
Rotational constants (GHz): 1.291, 0.815, 0.537

### CC(=O)O[C@H](F)CN, C4H8FNO2

16
CC(=O)O[C@H](F)CN C4H8FNO2
C 2.0520 1.3500 -1.1408
C 1.2043 1.1598 0.0770
O 1.3089 1.7493 1.1141
O 0.2541 0.2045 -0.1509
C -0.5767 -0.1067 0.9382
F 0.1070 -0.9793 1.7520
C -1.8216 -0.7835 0.4118
N -1.5927 -1.9987 -0.3452
H 2.8029 2.1056 -0.9424
H 2.5252 0.4070 -1.4054
H 1.4253 1.6522 -1.9773
H -0.7789 0.7890 1.5214
H -2.4561 -1.0107 1.2679
H -2.3557 -0.0649 -0.2096
H -1.1002 -2.6708 0.2282
H -0.9979 -1.8026 -1.1391

Vibrational wavenumbers, cm⁻¹: 60, 84, 105, 109, 184, 267, 274, 341, 421, 510, 606, 659, 690, 852, 892, 927, 957, 1017, 1054, 1074, 1131, 1174, 1214, 1259, 1387, 1392, 1402, 1409, 1425, 1480, 1483, 1488, 1675, 1830, 3064, 3068, 3114, 3119, 3143, 3185, 3511, 3595
Zero-point energy: 81.0 kcal/mol
Entropy at 298.15 K (vibrations below 60 cm^-1 counted as 60): 393.8 J/(mol K)
Rotational constants (GHz): 3.795, 1.270, 1.086

### CCO[C@H]1C[C@H](C)C[C@@H]1Oc1ccc2nncnc2c1, C15H19N3O2

39
CCO[C@H]1C[C@H](C)C[C@@H]1Oc1ccc2nncnc2c1 C15H19N3O2
C 1.0378 -0.3047 -3.5510
C 0.9586 -1.0721 -2.2546
O 1.1753 -0.1588 -1.1919
C 1.0056 -0.7405 0.0899
C 2.2567 -1.4832 0.5605
C 3.0911 -0.4086 1.2574
C 4.2211 -0.9481 2.1126
C 2.0199 0.3451 2.0445
C 0.8349 0.4248 1.0914
O -0.3658 0.3367 1.8609
C -1.5342 0.5732 1.2290
C -2.6731 0.5319 2.0888
C -3.9223 0.7545 1.5975
C -4.0896 1.0248 0.2134
N -5.3365 1.2385 -0.2630
N -5.4861 1.4816 -1.5377
C -4.3760 1.5038 -2.3188
N -3.1289 1.3092 -1.9523
C -2.9591 1.0608 -0.6332
C -1.6642 0.8337 -0.1141
H 2.0118 0.1705 -3.6508
H 0.2694 0.4655 -3.5813
H 0.8906 -0.9761 -4.3955
H 1.7065 -1.8710 -2.2278
H -0.0286 -1.5341 -2.1358
H 0.1138 -1.3758 0.0882
H 1.9751 -2.2455 1.2926
H 2.7739 -1.9802 -0.2593
H 3.4992 0.2576 0.4920
H 4.7522 -0.1434 2.6207
H 4.9436 -1.4981 1.5100
H 3.8311 -1.6264 2.8734
H 1.7230 -0.2510 2.9114
H 2.3394 1.3232 2.3989
H 0.8301 1.3601 0.5281
H -2.5032 0.3242 3.1353
H -4.8002 0.7340 2.2268
H -4.5680 1.7075 -3.3630
H -0.8248 0.8566 -0.7934

Vibrational wavenumbers, cm⁻¹: 29, 32, 47, 61, 86, 99, 128, 144, 180, 187, 224, 242, 244, 263, 305, 310, 334, 384, 400, 416, 431, 472, 482, 521, 552, 577, 588, 592, 637, 690, 696, 762, 796, 811, 825, 839, 855, 874, 897, 904, 928, 949, 959, 970, 980, 984, 991, 998, 1041, 1049, 1058, 1099, 1116, 1129, 1133, 1152, 1157, 1165, 1177, 1190, 1209, 1225, 1257, 1280, 1284, 1293, 1302, 1309, 1316, 1335, 1339, 1358, 1379, 1392, 1397, 1405, 1412, 1419, 1444, 1465, 1478, 1493, 1494, 1500, 1504, 1508, 1508, 1512, 1532, 1554, 1611, 1662, 2990, 3018, 3028, 3029, 3030, 3037, 3046, 3049, 3058, 3102, 3106, 3112, 3115, 3130, 3135, 3202, 3202, 3210, 3216
Zero-point energy: 204.6 kcal/mol
Entropy at 298.15 K (vibrations below 60 cm^-1 counted as 60): 568.4 J/(mol K)
Rotational constants (GHz): 0.632, 0.196, 0.155

### CCO[C@H]1C[C@@H](C)C[C@H]1Oc1ccc2nncnc2c1, C15H19N3O2

39
CCO[C@H]1C[C@@H](C)C[C@H]1Oc1ccc2nncnc2c1 C15H19N3O2
C 1.8692 -2.4339 -1.5055
C 1.3691 -1.0602 -1.8777
O 0.2279 -0.7821 -1.0864
C -0.2456 0.5293 -1.2630
C -1.0120 0.7359 -2.5805
C -2.2585 1.5415 -2.2075
C -3.3714 1.4707 -3.2358
C -2.6225 0.9510 -0.8487
C -1.2834 0.8466 -0.1433
O -1.3676 -0.1474 0.8643
C -0.3475 -0.2660 1.7332
C -0.5280 -1.3102 2.6891
C 0.4131 -1.5547 3.6407
C 1.5904 -0.7614 3.6778
N 2.5254 -1.0217 4.6178
N 3.6128 -0.2972 4.6375
C 3.7435 0.6838 3.7093
N 2.8948 1.0153 2.7620
C 1.7646 0.2723 2.7296
C 0.7788 0.5199 1.7498
H 2.7382 -2.6957 -2.1071
H 2.1505 -2.4597 -0.4545
H 1.0926 -3.1773 -1.6734
H 1.1118 -1.0130 -2.9414
H 2.1365 -0.3007 -1.6856
H 0.5986 1.2262 -1.1951
H -1.3210 -0.2498 -2.9395
H -0.4137 1.2088 -3.3581
H -1.9726 2.5892 -2.0654
H -4.2463 2.0320 -2.9085
H -3.6746 0.4348 -3.3953
H -3.0496 1.8789 -4.1935
H -3.3487 1.5394 -0.2909
H -3.0224 -0.0574 -0.9826
H -1.0290 1.8021 0.3241
H -1.4327 -1.8965 2.6206
H 0.2995 -2.3424 4.3712
H 4.6653 1.2445 3.7778
H 0.9646 1.3053 1.0344

Vibrational wavenumbers, cm⁻¹: 20, 25, 46, 62, 78, 85, 116, 156, 166, 182, 215, 243, 250, 256, 300, 324, 347, 365, 398, 429, 445, 471, 495, 514, 538, 558, 580, 616, 642, 660, 686, 758, 796, 800, 824, 836, 847, 870, 872, 900, 934, 942, 960, 969, 976, 985, 991, 1005, 1052, 1054, 1075, 1091, 1114, 1133, 1146, 1151, 1158, 1174, 1188, 1195, 1213, 1224, 1258, 1271, 1280, 1296, 1304, 1308, 1337, 1343, 1354, 1368, 1378, 1390, 1397, 1404, 1409, 1419, 1444, 1466, 1486, 1492, 1495, 1503, 1504, 1508, 1508, 1510, 1532, 1554, 1612, 1662, 2983, 2988, 3010, 3023, 3029, 3031, 3035, 3046, 3049, 3102, 3107, 3112, 3115, 3131, 3135, 3201, 3202, 3217, 3227
Zero-point energy: 204.5 kcal/mol
Entropy at 298.15 K (vibrations below 60 cm^-1 counted as 60): 571.0 J/(mol K)
Rotational constants (GHz): 0.687, 0.183, 0.170